Geometry of NC/C=C/C=C\C=C\C1CCC1, C11H17N, calculated (isolated molecules, Å, at the energy minimum)

29
C11H17N
C 0.14 0.05 -2.61
C -0.29 0.23 4.95
H 3.11 0.28 -5.80
H -1.78 -0.91 -2.85
C -1.09 -0.55 -2.10
C -1.43 -0.68 -0.80
C -0.66 -0.24 0.34
H 2.59 -0.96 -4.90
H -0.82 0.02 5.88
N 2.29 -0.14 -5.39
H 2.29 1.10 -3.63
H -2.38 -1.15 -0.58
H 0.30 0.25 0.16
C 0.40 0.18 -3.92
H -0.88 -1.66 4.02
C -0.07 -0.93 3.96
C 1.65 0.79 -4.46
H -2.02 -0.87 1.79
H 0.88 -1.45 3.98
H 0.87 0.41 -1.89
H -0.31 -0.18 -4.65
C -0.32 0.07 2.80
C -1.05 0.97 3.83
H 0.65 0.73 5.19
C -1.07 -0.39 1.61
H 0.62 0.53 2.50
H 1.40 1.69 -5.03
H -2.11 0.74 3.86
H -0.92 2.05 3.74

Rotational constants (GHz): 2.522, 0.235, 0.224